One bond to hydrogen stretched or pressed, calculated positions (Å) and forces (kcal/mol/Å, ±0.2). Atoms in the order of the SMILES, hydrogens last

molecule,bond,relaxed length (Å),length (Å),"force on H, away from its neighbour (kcal/mol/Å)",energy above the relaxed shape (kcal/mol)
O[C@H](CCl)[C@H](O)CC1CCC1,C10–H24,1.088,1.414,-102.2,22.7

O[C@H](CCl)[C@H](O)CC1CCC1:

atom x y z Fx Fy Fz
O1 -1.273 -3.050 -1.018 0.2 0.3 0.4
C2 -1.090 -1.686 -1.359 -0.4 -0.2 -0.4
C3 -0.114 -1.545 -2.508 -0.1 0.3 -0.1
Cl4 -0.718 -2.438 -3.937 0.0 0.1 0.1
C5 -0.586 -1.018 -0.086 0.8 -0.7 0.4
O6 -1.508 -1.267 0.958 -0.1 0.4 0.3
C7 -0.432 0.485 -0.212 0.4 0.1 -0.8
C8 0.051 1.118 1.075 0.1 1.1 3.8
C9 1.486 0.811 1.561 5.9 1.0 -2.1
C10 1.582 2.277 2.038 72.1 38.2 -15.1
C11 0.427 2.615 1.070 4.1 3.8 -1.7
H12 -1.594 -3.512 -1.798 0.0 0.0 -0.1
H13 -2.048 -1.234 -1.636 0.0 0.1 -0.1
H14 0.851 -1.976 -2.254 0.2 -0.1 0.1
H15 0.002 -0.512 -2.816 0.0 -0.1 -0.1
H16 0.386 -1.468 0.163 -0.3 0.2 -0.1
H17 -1.713 -2.206 0.925 -0.1 -0.2 -0.2
H18 -1.393 0.915 -0.506 0.1 0.0 0.3
H19 0.289 0.713 -1.002 0.0 0.0 0.0
H20 -0.659 0.912 1.877 0.2 0.1 -0.6
H21 1.624 0.018 2.293 0.4 0.3 0.6
H22 2.148 0.634 0.710 -0.9 -0.4 0.7
H23 1.266 2.373 3.075 6.5 3.6 -0.4
H24 2.813 2.951 1.864 -89.0 -48.2 14.6
H25 0.811 2.911 0.093 -0.5 -0.3 -0.1
H26 -0.322 3.334 1.392 0.4 0.4 0.5